**Effects of one substituent, calculated (gas phase, 298.15 K, machine-learned potential, ±2 kJ/mol)**

Bond dissociation enthalpy

substituent: molecule; product; bond dissociation enthalpy (kJ/mol)
fluoro: CN(C)c1cnccc1F; CN(C)c1cn[c]cc1F + [H]; 443.6
methoxy: COc1ccncc1N(C)C; COc1c[c]ncc1N(C)C + [H]; 449.2
methylthio: CSc1ccncc1N(C)C; CSc1c[c]ncc1N(C)C + [H]; 449.3
amino: CN(C)c1cnccc1N; CN(C)c1cn[c]cc1N + [H]; 449.4
dimethylamino: CN(C)c1ccncc1N(C)C; CN(C)c1c[c]ncc1N(C)C + [H]; 449.5
aminomethyl: CN(C)c1cnccc1CN; CN(C)c1cn[c]cc1CN + [H]; 449.8
ethyl: CCc1ccncc1N(C)C; CCc1c[c]ncc1N(C)C + [H]; 449.8
hydroxy: CN(C)c1cnccc1O; CN(C)c1cn[c]cc1O + [H]; 450.0
tert-butyl: CN(C)c1cnccc1C(C)(C)C; CN(C)c1cn[c]cc1C(C)(C)C + [H]; 450.4
isopropyl: CC(C)c1ccncc1N(C)C; CC(C)c1c[c]ncc1N(C)C + [H]; 450.4
cyclopropyl: CN(C)c1cnccc1C1CC1; CN(C)c1cn[c]cc1C1CC1 + [H]; 450.6
methyl: Cc1ccncc1N(C)C; Cc1c[c]ncc1N(C)C + [H]; 450.6
acetamido: CC(=O)Nc1ccncc1N(C)C; CC(=O)Nc1c[c]ncc1N(C)C + [H]; 450.8
phenyl: CN(C)c1cnccc1-c1ccccc1; CN(C)c1cn[c]cc1-c1ccccc1 + [H]; 451.0
hydroxymethyl: CN(C)c1cnccc1CO; CN(C)c1cn[c]cc1CO + [H]; 451.0
benzyl: CN(C)c1cnccc1Cc1ccccc1; CN(C)c1cn[c]cc1Cc1ccccc1 + [H]; 451.0
mercapto: CN(C)c1cnccc1S; CN(C)c1cn[c]cc1S + [H]; 451.0
vinyl: C=Cc1ccncc1N(C)C; C=Cc1c[c]ncc1N(C)C + [H]; 451.3
acetoxy: CC(=O)Oc1ccncc1N(C)C; CC(=O)Oc1c[c]ncc1N(C)C + [H]; 451.5
bromo: CN(C)c1cnccc1Br; CN(C)c1cn[c]cc1Br + [H]; 451.8
chloro: CN(C)c1cnccc1Cl; CN(C)c1cn[c]cc1Cl + [H]; 452.2
acetyl: CC(=O)c1ccncc1N(C)C; CC(=O)c1c[c]ncc1N(C)C + [H]; 452.5
ethynyl: C#Cc1ccncc1N(C)C; C#Cc1c[c]ncc1N(C)C + [H]; 452.7
H: 3-dimethylaminopyridine (CN(C)c1cccnc1); CN(C)c1cc[c]nc1 + [H]; 453.1
trifluoromethyl: CN(C)c1cnccc1C(F)(F)F; CN(C)c1cn[c]cc1C(F)(F)F + [H]; 453.2
formyl: CN(C)c1cnccc1C=O; CN(C)c1cn[c]cc1C=O + [H]; 453.2
carbamoyl: CN(C)c1cnccc1C(N)=O; CN(C)c1cn[c]cc1C(N)=O + [H]; 453.4
methylsulfonyl: CN(C)c1cnccc1S(C)(=O)=O; CN(C)c1cn[c]cc1S(C)(=O)=O + [H]; 453.6
methoxycarbonyl: COC(=O)c1ccncc1N(C)C; COC(=O)c1c[c]ncc1N(C)C + [H]; 453.8
carboxy: CN(C)c1cnccc1C(=O)O; CN(C)c1cn[c]cc1C(=O)O + [H]; 454.5
cyano: CN(C)c1cnccc1C#N; CN(C)c1cn[c]cc1C#N + [H]; 454.9
nitro: CN(C)c1cnccc1[N+](=O)[O-]; CN(C)c1cn[c]cc1[N+](=O)[O-] + [H]; 457.9

Deprotonation enthalpy

substituent: molecule; product; deprotonation enthalpy (kJ/mol)
hydroxymethyl: O=C(O)C(CCO)C(F)(F)F; O=C([O-])C(CCO)C(F)(F)F; 1359.5
4-cyanophenyl: N#Cc1ccc(CC(C(=O)O)C(F)(F)F)cc1; N#Cc1ccc(CC(C(=O)[O-])C(F)(F)F)cc1; 1359.8
chloromethyl: O=C(O)C(CCCl)C(F)(F)F; O=C([O-])C(CCCl)C(F)(F)F; 1377.4
2-thienyl: O=C(O)C(Cc1cccs1)C(F)(F)F; O=C([O-])C(Cc1cccs1)C(F)(F)F; 1383.9
4-aminophenyl: Nc1ccc(CC(C(=O)O)C(F)(F)F)cc1; Nc1ccc(CC(C(=O)[O-])C(F)(F)F)cc1; 1393.8
methoxymethyl: COCCC(C(=O)O)C(F)(F)F; COCCC(C(=O)[O-])C(F)(F)F; 1397.0
H: CC(C(=O)O)C(F)(F)F; CC(C(=O)[O-])C(F)(F)F; 1401.1

Proton affinity

substituent: molecule; product; proton affinity (kJ/mol)
nitro: C=Cc1nccc([N+](=O)[O-])n1; C=Cc1nc([N+](=O)[O-])cc[nH+]1; 861.8
cyano: C=Cc1nccc(C#N)n1; C=Cc1nc(C#N)cc[nH+]1; 868.6
trifluoromethyl: C=Cc1nccc(C(F)(F)F)n1; C=Cc1nc(C(F)(F)F)cc[nH+]1; 879.2
methylsulfonyl: C=Cc1nccc(S(C)(=O)=O)n1; C=Cc1nc(S(C)(=O)=O)cc[nH+]1; 881.9
carboxy: C=Cc1nccc(C(=O)O)n1; C=Cc1nc(C(=O)O)cc[nH+]1; 885.6
formyl: C=Cc1nccc(C=O)n1; C=Cc1nc(C=O)cc[nH+]1; 891.7
fluoro: C=Cc1nccc(F)n1; C=Cc1nc(F)cc[nH+]1; 896.5
carbamoyl: C=Cc1nccc(C(N)=O)n1; C=Cc1nc(C(N)=O)cc[nH+]1; 899.8
chloro: C=Cc1nccc(Cl)n1; C=Cc1nc(Cl)cc[nH+]1; 900.9
bromo: C=Cc1nccc(Br)n1; C=Cc1nc(Br)cc[nH+]1; 902.1
acetyl: C=Cc1nccc(C(C)=O)n1; C=Cc1nc(C(C)=O)cc[nH+]1; 902.6
methoxycarbonyl: C=Cc1nccc(C(=O)OC)n1; C=Cc1nc(C(=O)OC)cc[nH+]1; 908.3
H: C=Cc1ncccn1; C=Cc1nccc[nH+]1; 912.7
ethynyl: C#Cc1ccnc(C=C)n1; C#Cc1cc[nH+]c(C=C)n1; 916.6
hydroxymethyl: C=Cc1nccc(CO)n1; C=Cc1nc(CO)cc[nH+]1; 927.2
mercapto: C=Cc1nccc(S)n1; C=Cc1nc(S)cc[nH+]1; 927.3
acetoxy: C=Cc1nccc(OC(C)=O)n1; C=Cc1nc(OC(C)=O)cc[nH+]1; 928.3
hydroxy: C=Cc1nccc(O)n1; C=Cc1nc(O)cc[nH+]1; 928.7
vinyl: C=Cc1ccnc(C=C)n1; C=Cc1cc[nH+]c(C=C)n1; 933.8
ethyl: C=Cc1nccc(CC)n1; C=Cc1nc(CC)cc[nH+]1; 934.0
isopropyl: C=Cc1nccc(C(C)C)n1; C=Cc1nc(C(C)C)cc[nH+]1; 936.1
tert-butyl: C=Cc1nccc(C(C)(C)C)n1; C=Cc1nc(C(C)(C)C)cc[nH+]1; 938.5
benzyl: C=Cc1nccc(Cc2ccccc2)n1; C=Cc1nc(Cc2ccccc2)cc[nH+]1; 939.1
aminomethyl: C=Cc1nccc(CN)n1; C=Cc1nc(CN)cc[nH+]1; 940.8
methylthio: C=Cc1nccc(SC)n1; C=Cc1nc(SC)cc[nH+]1; 943.5
phenyl: C=Cc1nccc(-c2ccccc2)n1; C=Cc1nc(-c2ccccc2)cc[nH+]1; 944.0
methoxy: C=Cc1nccc(OC)n1; C=Cc1nc(OC)cc[nH+]1; 944.7
cyclopropyl: C=Cc1nccc(C2CC2)n1; C=Cc1nc(C2CC2)cc[nH+]1; 945.2
acetamido: C=Cc1nccc(NC(C)=O)n1; C=Cc1nc(NC(C)=O)cc[nH+]1; 947.5
amino: C=Cc1nccc(N)n1; C=Cc1nc(N)cc[nH+]1; 967.0
dimethylamino: C=Cc1nccc(N(C)C)n1; C=Cc1nc(N(C)C)cc[nH+]1; 990.8